Conformers (calculated, isolated molecules, atoms numbered as in the SMILES, hydrogens last, machine-learned potential, ±0.4 kJ/mol):

CC(=O)N[C@@H](C)c1cccc2nonc12:

conformer: shape | ΔE (kJ/mol)
1: C1-C2-N4-C5 171°; C2-N4-C5-C6 154°; N4-C5-C7-C8 122° | 0.0
2: C1-C2-N4-C5 174°; C2-N4-C5-C6 154°; N4-C5-C7-C8 122° | 0.1
3: C1-C2-N4-C5 -176°; C2-N4-C5-C6 157°; N4-C5-C7-C8 -11° | 7.2
4: C1-C2-N4-C5 -172°; C2-N4-C5-C6 -68°; N4-C5-C7-C8 -120° | 9.3
5: C1-C2-N4-C5 -15°; C2-N4-C5-C6 157°; N4-C5-C7-C8 124° | 16.4

O=C(Cl)OCc1nnc(C(F)F)n1C(F)(F)F:

1: O1-C2-O4-C5 -1°; C2-O4-C5-C6 -176°; O4-C5-C6-N7 -119°; N8-C9-C10-F11 129°; C9-N13-C14-F15 85° | 0.0
2: O1-C2-O4-C5 4°; C2-O4-C5-C6 74°; O4-C5-C6-N7 10°; N8-C9-C10-F11 -128°; C9-N13-C14-F15 154° | 6.1
3: O1-C2-O4-C5 -1°; C2-O4-C5-C6 69°; O4-C5-C6-N7 64°; N8-C9-C10-F11 107°; C9-N13-C14-F15 -76° | 8.6
4: O1-C2-O4-C5 0°; C2-O4-C5-C6 170°; O4-C5-C6-N7 103°; N8-C9-C10-F11 122°; C9-N13-C14-F15 83° | 12.3

CC(=O)C/N=C/C=C/O:

1: C1-C2-C4-N5 31°; C2-C4-N5-C6 127°; N5-C6-C7-C8 -180°; C7-C8-O9-H18 0° | 0.0
2: C1-C2-C4-N5 34°; C2-C4-N5-C6 126°; N5-C6-C7-C8 -180°; C7-C8-O9-H18 -180° | 5.0
3: C1-C2-C4-N5 156°; C2-C4-N5-C6 82°; N5-C6-C7-C8 -179°; C7-C8-O9-H18 0° | 5.5

CC(=O)C/N=C/C=C\O:

1: C1-C2-C4-N5 31°; C2-C4-N5-C6 121°; N5-C6-C7-C8 0°; C7-C8-O9-H18 -1°; hydrogen bond O9-H···N5 1.73 Å | 0.0
2: C1-C2-C4-N5 157°; C2-C4-N5-C6 81°; N5-C6-C7-C8 1°; C7-C8-O9-H18 0°; hydrogen bond O9-H···N5 1.72 Å | 4.0
3: C1-C2-C4-N5 -180°; C2-C4-N5-C6 180°; N5-C6-C7-C8 0°; C7-C8-O9-H18 0°; hydrogen bond O9-H···N5 1.72 Å | 11.8

CC(=O)C/N=C\C=C\O:

1: C1-C2-C4-N5 -64°; C2-C4-N5-C6 -79°; N5-C6-C7-C8 -179°; C7-C8-O9-H18 1° | 0.0
2: C1-C2-C4-N5 -15°; C2-C4-N5-C6 -175°; N5-C6-C7-C8 180°; C7-C8-O9-H18 0° | 1.4
3: C1-C2-C4-N5 -18°; C2-C4-N5-C6 -175°; N5-C6-C7-C8 180°; C7-C8-O9-H18 179° | 5.6

CSCC(=O)/C=C/CBr:

1: C1-S2-C3-C4 -65°; S2-C3-C4-O5 104°; C3-C4-C6-C7 -175°; C6-C7-C8-Br9 -113° | 0.0
2: C1-S2-C3-C4 -64°; S2-C3-C4-O5 107°; C3-C4-C6-C7 -180°; C6-C7-C8-Br9 116° | 0.3
3: C1-S2-C3-C4 -66°; S2-C3-C4-O5 97°; C3-C4-C6-C7 3°; C6-C7-C8-Br9 118° | 1.6
4: C1-S2-C3-C4 65°; S2-C3-C4-O5 -97°; C3-C4-C6-C7 -1°; C6-C7-C8-Br9 116° | 3.1